**Electron affinities of radicals (calculated, gas phase, 298.15 K, ±2 kJ/mol)**

| radical | anion | electron affinity (kJ/mol) |
| --- | --- | --- |
| CSC[N]c1cccc(OC(C)=O)c1 | CSC[N-]c1cccc(OC(C)=O)c1 | 207.4 |
| [CH2]C(=O)Oc1cccc(NCSC)c1 | [CH2-]C(=O)Oc1cccc(NCSC)c1 | 226.6 |